## Calculated reaction enthalpies from bond strengths (isolated molecules, 298.15 K, bond dissociation enthalpies in kcal/mol, machine-learned potential, ±0.5 kcal/mol)

Oc1ccccc1C1CC1 + [H][H] -> c1ccc(C2CC2)cc1 + O; broken C-O in Oc1ccccc1C1CC1 111.8, H-H in [H][H] 104.1; formed C-H in c1ccc(C2CC2)cc1 112.0, O-H in O 118.6; ΔH 215.9 - 230.6 = -14.7 kcal/mol

NC1CC(C(F)(F)F)CO1 + ClCl -> NC1OCC(C(F)(F)F)C1Cl + Cl; broken C-H in NC1CC(C(F)(F)F)CO1 100.4, Cl-Cl in ClCl 57.8; formed C-Cl in NC1OCC(C(F)(F)F)C1Cl 82.7, H-Cl in Cl 103.0; ΔH 158.2 - 185.7 = -27.5 kcal/mol